Computed geometry and vibrations (gas phase, Å, at the energy minimum):

CC(C)(C)/C=C/C=C/C=C\S(C)(=O)=O, C11H18O2S

32
CC(C)(C)/C=C/C=C/C=C\S(C)(=O)=O C11H18O2S
C -0.452 -3.659 -2.221
S 1.975 4.218 1.485
H -0.004 -2.669 0.296
H 2.389 0.704 2.646
C -1.720 -1.531 -2.526
H -3.098 -3.695 -1.569
C -0.379 -1.962 -0.441
H -2.162 -3.943 -0.093
C 0.820 -0.199 0.759
C 2.422 2.748 2.333
H -1.074 -4.155 -2.967
C -1.252 -2.563 -1.508
H -0.377 0.066 -1.022
C 2.027 1.504 2.007
O 2.918 5.222 1.878
H -2.313 -0.747 -2.054
C -2.470 -3.199 -0.828
O 1.754 3.940 0.095
H 1.182 -0.939 1.467
H -2.342 -2.014 -3.280
C 0.409 4.639 2.190
C 1.175 1.093 0.916
H 0.419 -3.239 -2.722
H 0.528 4.784 3.260
H 0.836 1.840 0.212
H -0.107 -4.413 -1.512
C -0.029 -0.674 -0.312
H -0.301 3.845 1.973
H 0.106 5.567 1.709
H -0.875 -1.065 -3.034
H -3.068 -2.443 -0.319
H 3.063 2.936 3.183

Frequencies (harmonic, cm-1): 17, 27, 48, 63, 105, 133, 192, 211, 215, 219, 236, 241, 284, 287, 309, 310, 337, 350, 373, 394, 418, 478, 486, 491, 543, 561, 653, 716, 744, 783, 819, 847, 906, 947, 947, 961, 962, 965, 974, 976, 994, 1035, 1049, 1051, 1096, 1170, 1172, 1206, 1240, 1243, 1276, 1314, 1324, 1333, 1342, 1351, 1373, 1397, 1402, 1405, 1428, 1459, 1463, 1486, 1491, 1494, 1510, 1510, 1526, 1610, 1664, 1690, 3025, 3027, 3033, 3057, 3102, 3105, 3108, 3110, 3112, 3112, 3114, 3137, 3141, 3163, 3171, 3173, 3200, 3205
Zero-point energy: 7.360 eV
Entropy at 298.15 K (vibrations below 60 cm^-1 counted as 60): 538.1 J/(mol K)
Rotational constants (GHz): 1.717, 0.172, 0.168

CC(C)(C)/C=C/C=C\C=C/S(C)(=O)=O, C11H18O2S

32
CC(C)(C)/C=C/C=C\C=C/S(C)(=O)=O C11H18O2S
C 3.549 2.845 -2.495
H -2.671 -1.434 3.516
S 1.972 3.410 -3.061
H -3.501 -1.315 1.961
C -0.843 -0.736 1.672
H -0.629 -0.647 -0.412
O 2.104 3.783 -4.438
H -0.670 -0.206 2.606
H -2.168 -3.754 0.645
C 0.575 1.866 -0.561
H 0.847 1.526 -4.009
C 0.461 1.393 -1.924
C -1.711 -2.778 0.482
H 0.415 -3.101 2.190
H 1.015 2.841 -0.410
C -2.813 -1.921 2.550
H -0.369 -2.492 3.652
H -0.997 -3.936 2.853
C 0.146 1.172 0.518
H -0.775 -2.931 -0.056
H -0.103 0.483 -2.087
C -0.472 -0.138 0.530
C -0.547 -2.957 2.682
H 0.279 1.635 1.489
H -2.382 -2.194 -0.150
C -1.475 -2.092 1.822
O 1.490 4.358 -2.099
H -3.273 -2.894 2.726
C 0.984 1.957 -3.027
H 3.920 2.086 -3.178
H 4.200 3.717 -2.501
H 3.442 2.453 -1.487

Frequencies (harmonic, cm-1): 21, 31, 43, 61, 116, 120, 168, 192, 214, 223, 235, 256, 283, 306, 323, 326, 332, 353, 360, 402, 418, 473, 491, 523, 553, 570, 696, 717, 738, 788, 819, 824, 878, 947, 949, 962, 964, 972, 975, 976, 996, 1015, 1029, 1050, 1055, 1144, 1172, 1210, 1240, 1243, 1279, 1309, 1319, 1340, 1350, 1374, 1380, 1398, 1402, 1427, 1454, 1460, 1464, 1486, 1491, 1494, 1510, 1510, 1526, 1598, 1657, 1688, 3026, 3027, 3032, 3057, 3103, 3105, 3107, 3110, 3112, 3113, 3116, 3155, 3163, 3164, 3174, 3190, 3207, 3209
Zero-point energy: 7.367 eV
Entropy at 298.15 K (vibrations below 60 cm^-1 counted as 60): 537.6 J/(mol K)
Rotational constants (GHz): 1.904, 0.172, 0.170